Isomers of C9H15FO (calculated, isolated molecules, 298.15 K, ±0.009 eV):

isomer,relative enthalpy (eV)
C=C[C@H](CF)C[C@@H](C=C)OC,0.000
C=C[C@H](CF)C[C@H](C=C)OC,0.037